Computed conformers (gas phase, atoms numbered as in the SMILES, hydrogens last, from a machine-learned potential, ±0.1 kcal/mol)

NC(=O)C1=CCC[C@@H]1c1ccc(F)cc1

conformer: shape | relative energy (kcal/mol)
1: H16-N1-C2-O3 162°; N1-C2-C4-C5 -171°; C7-C8-C9-C10 -69° | 0.00
2: H16-N1-C2-O3 161°; N1-C2-C4-C5 169°; C7-C8-C9-C10 102° | 0.00
3: H16-N1-C2-O3 -10°; N1-C2-C4-C5 21°; C7-C8-C9-C10 -60° | 1.08

CC(=O)C[C@@H](Cl)Cc1ccccc1

1: C1-C2-C4-C5 167°; C2-C4-C5-Cl6 174°; C4-C5-C7-C8 -44°; C5-C7-C8-C9 -81° | 0.00
2: C1-C2-C4-C5 -144°; C2-C4-C5-Cl6 69°; C4-C5-C7-C8 63°; C5-C7-C8-C9 70° | 0.65
3: C1-C2-C4-C5 173°; C2-C4-C5-Cl6 166°; C4-C5-C7-C8 171°; C5-C7-C8-C9 101° | 0.68
4: C1-C2-C4-C5 111°; C2-C4-C5-Cl6 -59°; C4-C5-C7-C8 63°; C5-C7-C8-C9 -102° | 0.72

CC(=O)[C@@H](O)/C=C\OC(F)(F)F

1: C1-C2-C4-O5 -180°; C2-C4-O5-H17 -3°; C2-C4-C6-C7 96°; C6-C7-O8-C9 168°; C7-O8-C9-F10 -179°; hydrogen bond O5-H···O3 1.97 Å | 0.00
2: C1-C2-C4-O5 177°; C2-C4-O5-H17 1°; C2-C4-C6-C7 93°; C6-C7-O8-C9 -164°; C7-O8-C9-F10 61°; hydrogen bond O5-H···O3 1.97 Å | 0.16